**Bonds broken and formed (calculated, isolated molecules, 298.15 K, bond dissociation enthalpies in kcal/mol, machine-learned potential, ±0.5 kcal/mol)**

FC1CCCCC1Cl + C -> CC1CCCC(F)C1Cl + [H][H]
Broken: C-H in FC1CCCCC1Cl 98.0, C-H in C 104.7
Formed: C-C in CC1CCCC(F)C1Cl 87.9, H-H in [H][H] 104.1
ΔH = 202.7 - 192.0 = 10.7 kcal/mol